## Reaction thermochemistry (computed, gas phase, 298.15 K, from a machine-learned potential, ±0.8 kcal/mol)

reaction: reaction enthalpy (kcal/mol)
- NC(=O)c1cc(CO)oc1C(=O)O + CO → COC(=O)c1oc(CO)cc1C(N)=O + O: -5.7
- NC(=O)c1cc(CO)oc1C(=O)O + O[N+](=O)[O-] → NC(=O)c1c(C(=O)O)oc(CO)c1[N+](=O)[O-] + O: -24.0
- FC(F)(F)C=CCCc1ccccc1 + C=CC=C → FC(F)(F)C1CC=CCC1CCc1ccccc1: -40.1
- FC(F)(F)C=CCCc1ccccc1 + ClCl → FC(F)(F)C=CC(Cl)Cc1ccccc1 + Cl: -29.5
- CC(=O)Nc1cocc1C#N + O[N+](=O)[O-] → CC(=O)Nc1coc([N+](=O)[O-])c1C#N + O: -20.6
- CCc1ccc(C(=O)OC)[nH]1 + O → CCc1ccc(C(=O)O)[nH]1 + CO: 4.7
- CCc1ccc(C(=O)OC)[nH]1 + O[N+](=O)[O-] → CCc1cc([N+](=O)[O-])c(C(=O)OC)[nH]1 + O: -24.2
- O=S(=O)(NCC(F)(F)F)c1cccc(F)c1 + ClCl → O=S(=O)(NC(Cl)C(F)(F)F)c1cccc(F)c1 + Cl: -26.4
- O=S(=O)(NCC(F)(F)F)c1cccc(F)c1 + C → CCNS(=O)(=O)c1cccc(F)c1 + FC(F)F: 5.5
- SC12CCC1COCN2 + [H][H] → CCC1COCNC1S: -32.3
- SC12CCC1COCN2 + ClCl → SC12CCC1(Cl)COCN2 + Cl: -32.8